# Proton affinities, calculated (gas phase, 298.15 K, ±2 kJ/mol)

## CC(=O)NC(O)C(=O)OCF

ion formed	atom	proton affinity (kJ/mol)
CC(=[OH+])NC(O)C(=O)OCF	O	882

## Clc1ccc(Br)nn1

ion formed	atom	proton affinity (kJ/mol)
Clc1ccc(Br)[nH+]n1	N	880
Clc1ccc(Br)n[nH+]1	N	877

## N#CC(N)Cc1cccs1

ion formed	atom	proton affinity (kJ/mol)
N#CC([NH3+])Cc1cccs1	N	867
[NH+]#CC(N)Cc1cccs1	N	805